**Reaction thermochemistry, calculated (isolated molecules, 298.15 K, from a machine-learned potential, ±0.7 kcal/mol)**

reaction: type | ΔH (kcal/mol) | Gibbs energy of reaction (kcal/mol)
- C=CC(CCCl)CC(=O)O + water (O) = O=C(O)CC(CCO)CCCl: addition of water to the C=C bond | -8.9 | 2.7
- C=CC(CCCl)CC(=O)O = C=CC(C=C)CC(=O)O + hydrogen chloride (Cl): loss of hydrogen chloride | 16.0 | 4.9
- C=CC(CCCl)CC(=O)O + 1,3-butadiene (C=CC=C) = O=C(O)CC(CCCl)C1CC=CCC1: Diels-Alder reaction with 1,3-butadiene | -37.4 | -22.4
- C=CC(CCCl)CC(=O)O + water (O) = CC(O)C(CCCl)CC(=O)O: addition of water to the C=C bond | -11.5 | 0.3
- C=CC(CCCl)CC(=O)O + hydrogen bromide (Br) = CC(Br)C(CCCl)CC(=O)O: addition of hydrogen bromide to the C=C bond | -19.1 | -7.9
- C=CC(CCCl)CC(=O)O + chlorine (ClCl) = C=CC(CCCl)C(Cl)C(=O)O + hydrogen chloride (Cl): chlorination of a saturated carbon | -24.9 | -24.1
- C=CC(CCCl)CC(=O)O + methylamine (CN) = C=CC(CCCl)CC(=O)NC + water (O): condensation of the acid with methylamine | -6.1 | -5.6
- C=CC(CCCl)CC(=O)O + hydrogen chloride (Cl) = CC(Cl)C(CCCl)CC(=O)O: addition of hydrogen chloride to the C=C bond | -15.9 | -4.4
- C=CC(CCS)C[N+](=O)[O-] + 3 hydrogen ([H][H]) = C=CC(CN)CCS + 2 water (O): reduction of the nitro group with hydrogen | -102.3 | -99.5
- C=CC(CCS)C[N+](=O)[O-] + water (O) = O=[N+]([O-])CC(CCO)CCS: addition of water to the C=C bond | -7.4 | 3.8
- C=CC(CCS)C[N+](=O)[O-] + chlorine (ClCl) = C=CC(CC(S)Cl)C[N+](=O)[O-] + hydrogen chloride (Cl): chlorination of a saturated carbon | -26.0 | -24.5
- C=CC(CCS)C[N+](=O)[O-] + water (O) = CC(O)C(CCS)C[N+](=O)[O-]: addition of water to the C=C bond | -11.2 | 0.3
- C=CC(CCS)C[N+](=O)[O-] + hydrogen chloride (Cl) = O=[N+]([O-])CC(CCS)CCCl: addition of hydrogen chloride to the C=C bond | -14.3 | -3.1
- C=CC(CCS)C[N+](=O)[O-] + hydrogen bromide (Br) = CC(Br)C(CCS)C[N+](=O)[O-]: addition of hydrogen bromide to the C=C bond | -17.3 | -5.4
- C=CC(CCS)C[N+](=O)[O-] + bromine (BrBr) = O=[N+]([O-])CC(CCS)C(Br)CBr: addition of bromine to the C=C bond | -26.4 | -13.7
- C=CC(CCS)C[N+](=O)[O-] + 1,3-butadiene (C=CC=C) = O=[N+]([O-])CC(CCS)C1CC=CCC1: Diels-Alder reaction with 1,3-butadiene | -37.6 | -21.8
- C=CC(CC[N+](=O)[O-])CS(C)(=O)=O + bromine (BrBr) = CS(=O)(=O)CC(CC[N+](=O)[O-])C(Br)CBr: addition of bromine to the C=C bond | -25.9 | -13.7
- C=CC(CC[N+](=O)[O-])CS(C)(=O)=O + hydrogen ([H][H]) = CCC(CC[N+](=O)[O-])CS(C)(=O)=O: hydrogenation of the C=C bond | -30.7 | -21.7
- C=CC(CC[N+](=O)[O-])CS(C)(=O)=O + hydrogen bromide (Br) = CS(=O)(=O)CC(CCBr)CC[N+](=O)[O-]: addition of hydrogen bromide to the C=C bond | -16.3 | -5.0
- C=CC(CC[N+](=O)[O-])CS(C)(=O)=O + 3 hydrogen ([H][H]) = C=CC(CCN)CS(C)(=O)=O + 2 water (O): reduction of the nitro group with hydrogen | -101.8 | -99.2
- C=CC(CC[N+](=O)[O-])CS(C)(=O)=O + water (O) = CC(O)C(CC[N+](=O)[O-])CS(C)(=O)=O: addition of water to the C=C bond | -11.8 | 0.4
- C=CC(CC[N+](=O)[O-])CS(C)(=O)=O + methane (C) = C=CC(C)CS(C)(=O)=O + CC[N+](=O)[O-]: exchange of groups with methane | 3.2 | 0.0
- C=CC(CC[N+](=O)[O-])CS(C)(=O)=O + chlorine (ClCl) = C=CC(CS(C)(=O)=O)C(Cl)C[N+](=O)[O-] + hydrogen chloride (Cl): chlorination of a saturated carbon | -27.3 | -27.0
- C=CC(CC[N+](=O)[O-])CS(C)(=O)=O + water (O) = CS(=O)(=O)CC(CCO)CC[N+](=O)[O-]: addition of water to the C=C bond | -9.5 | 2.4
- C=CCC(CCC(C)=O)C(C)C + water (O) = CC(=O)CCC(CCCO)C(C)C: addition of water to the C=C bond | -8.1 | 4.2
- C=CCC(CCC(C)=O)C(C)C + hydrogen ([H][H]) = C=CCC(CCC(C)O)C(C)C: hydrogenation of the C=O bond | -13.3 | -3.7
- C=CCC(CCC(C)=O)C(C)C + hydrogen ([H][H]) = CCCC(CCC(C)=O)C(C)C: hydrogenation of the C=C bond | -29.5 | -20.8
- C=CCC(CCC(C)=O)C(C)C + methane (C) = C=CCCCCC(C)=O + isobutane (CC(C)C): exchange of groups with methane | 1.2 | -0.9
- C=CCC(CCC(C)=O)C(C)C + methanol (CO) = C=CCC(CCC(C)(O)OC)C(C)C: addition of methanol to the carbonyl group | -7.9 | 6.8
- C=CCC(CCC(C)=O)C(C)C + 1,3-butadiene (C=CC=C) = CC(=O)CCC(CC1CC=CCC1)C(C)C: Diels-Alder reaction with 1,3-butadiene | -39.3 | -24.0
- C=CCC(CCC(C)=O)C(C)C + chlorine (ClCl) = C=CC(Cl)C(CCC(C)=O)C(C)C + hydrogen chloride (Cl): chlorination of a saturated carbon | -29.6 | -28.5
- C=CCC(CCC(C)=O)C(C)C + hydrogen bromide (Br) = CC(=O)CCC(CC(C)Br)C(C)C: addition of hydrogen bromide to the C=C bond | -19.6 | -7.3